Conformers, calculated (gas phase, atoms numbered as in the SMILES, hydrogens last, from a machine-learned potential, ±0.4 kJ/mol)

CN[C@]1(C)SC[C@@H](OC)[C@H]1C/C=C\SC

conformer	shape	ΔE (kJ/mol)
1	C1-N2-C3-C4 58°; C6-C7-O8-C9 -76°; C7-C10-C11-C12 -61°; C10-C11-C12-C13 -84°; C12-C13-S14-C15 -167°	0.00
2	C1-N2-C3-C4 56°; C6-C7-O8-C9 -71°; C7-C10-C11-C12 -172°; C10-C11-C12-C13 -140°; C12-C13-S14-C15 156°	5.55
3	C1-N2-C3-C4 55°; C6-C7-O8-C9 -75°; C7-C10-C11-C12 -172°; C10-C11-C12-C13 -139°; C12-C13-S14-C15 151°	5.59
4	C1-N2-C3-C4 -171°; C6-C7-O8-C9 -77°; C7-C10-C11-C12 -70°; C10-C11-C12-C13 108°; C12-C13-S14-C15 157°	7.07
5	C1-N2-C3-C4 55°; C6-C7-O8-C9 -78°; C7-C10-C11-C12 -61°; C10-C11-C12-C13 -110°; C12-C13-S14-C15 57°	8.13

CSC[Si@](C)(CCCO)c1cc[nH]c1

conformer	shape	ΔE (kJ/mol)
1	C1-S2-C3-Si4 176°; S2-C3-Si4-C5 72°; C3-Si4-C6-C7 -77°; Si4-C6-C7-C8 61°; C6-C7-C8-O9 60°	0.00
2	C1-S2-C3-Si4 173°; S2-C3-Si4-C5 60°; C3-Si4-C6-C7 -39°; Si4-C6-C7-C8 -68°; C6-C7-C8-O9 73°	2.08
3	C1-S2-C3-Si4 176°; S2-C3-Si4-C5 173°; C3-Si4-C6-C7 162°; Si4-C6-C7-C8 66°; C6-C7-C8-O9 -74°	4.00
4	C1-S2-C3-Si4 174°; S2-C3-Si4-C5 174°; C3-Si4-C6-C7 -148°; Si4-C6-C7-C8 -70°; C6-C7-C8-O9 61°	4.78
5	C1-S2-C3-Si4 173°; S2-C3-Si4-C5 169°; C3-Si4-C6-C7 180°; Si4-C6-C7-C8 176°; C6-C7-C8-O9 179°	9.54

O=C(C[C@H]1CCCOC1)n1cc2nnccc2n1

conformer	shape	ΔE (kJ/mol)
1	O1-C2-C3-C4 6°; C2-C3-C4-C5 71°; O1-C2-N10-C11 0°; C3 on C4 equatorial	0.00
2	O1-C2-C3-C4 -4°; C2-C3-C4-C5 166°; O1-C2-N10-C11 1°; C3 on C4 axial	0.46
3	O1-C2-C3-C4 98°; C2-C3-C4-C5 173°; O1-C2-N10-C11 -3°; C3 on C4 equatorial	0.71
4	O1-C2-C3-C4 -99°; C2-C3-C4-C5 57°; O1-C2-N10-C11 3°; C3 on C4 axial	1.16
5	O1-C2-C3-C4 -90°; C2-C3-C4-C5 -82°; O1-C2-N10-C11 14°; C3 on C4 axial	12.15

C=C[C@H](CC(C)=O)C[C@H](C=C)C1CCC1

conformer	shape	ΔE (kJ/mol)
1	C1-C2-C3-C4 -112°; C2-C3-C4-C5 66°; C3-C4-C5-C6 -114°; C2-C3-C8-C9 -61°; C3-C8-C9-C10 -61°	0.00
2	C1-C2-C3-C4 13°; C2-C3-C4-C5 60°; C3-C4-C5-C6 46°; C2-C3-C8-C9 -58°; C3-C8-C9-C10 -61°	7.66
3	C1-C2-C3-C4 -110°; C2-C3-C4-C5 65°; C3-C4-C5-C6 -117°; C2-C3-C8-C9 -178°; C3-C8-C9-C10 178°	8.58
4	C1-C2-C3-C4 13°; C2-C3-C4-C5 165°; C3-C4-C5-C6 168°; C2-C3-C8-C9 -61°; C3-C8-C9-C10 -54°	10.08
5	C1-C2-C3-C4 9°; C2-C3-C4-C5 61°; C3-C4-C5-C6 46°; C2-C3-C8-C9 -175°; C3-C8-C9-C10 178°	10.85

O=C(/C=C\CO)c1ccc([N+](=O)[O-])cc1

conformer	shape	ΔE (kJ/mol)
1	O1-C2-C3-C4 -25°; C3-C4-C5-O6 76°; C4-C5-O6-H20 -70°; O1-C2-C7-C8 -15°; C9-C10-N11-O12 177°; hydrogen bond O6-H···O1 2.02 Å	0.00
2	O1-C2-C3-C4 23°; C3-C4-C5-O6 26°; C4-C5-O6-H20 -60°; O1-C2-C7-C8 17°; C9-C10-N11-O12 -2°; hydrogen bond O6-H···O1 1.84 Å	3.09
3	O1-C2-C3-C4 4°; C3-C4-C5-O6 -62°; C4-C5-O6-H20 73°; O1-C2-C7-C8 159°; C9-C10-N11-O12 -180°; hydrogen bond O6-H···O1 1.94 Å	3.22
4	O1-C2-C3-C4 11°; C3-C4-C5-O6 170°; C4-C5-O6-H20 180°; O1-C2-C7-C8 -160°; C9-C10-N11-O12 -179°	3.59

COC(=O)/C=C\C=N/S(C)(=O)=O

conformer	shape	ΔE (kJ/mol)
1	C1-O2-C3-O4 0°; O2-C3-C5-C6 179°; C5-C6-C7-N8 -180°; C7-N8-S9-C10 180°	0.00
2	C1-O2-C3-O4 0°; O2-C3-C5-C6 -5°; C5-C6-C7-N8 -179°; C7-N8-S9-C10 180°	7.76